# Calculated geometry (gas phase, Å, at the energy minimum)

36
C15H17N3O
H -2.9958 1.9905 1.3650
H 4.0495 0.3214 0.2818
C -0.7982 3.8901 3.7092
C -0.5611 -3.1314 -1.9592
C -0.9793 2.4194 1.9982
O 2.8229 0.1263 -1.9102
C -2.1817 4.0181 3.7543
C 2.2545 0.1622 -0.8422
H 0.6375 -0.4042 -2.8905
C 0.4412 -1.5496 -0.3999
C 0.7357 -0.0660 -0.7759
H -2.6564 4.6727 4.4723
H -0.3384 -2.8237 -2.9839
C -0.9084 -1.8999 -1.1080
H -1.6748 -2.1512 -0.3762
N -0.1817 3.0954 2.8364
C 0.1250 0.8155 0.2167
C -1.2940 -0.6525 -1.9174
C 0.7138 -3.6651 -1.3078
C 0.0261 0.0836 -2.1314
H 0.3759 -1.6634 0.6821
H 2.7019 1.3180 0.8943
H -1.9722 -0.0220 -1.3413
H 1.3183 -4.2914 -1.9603
H 1.8881 -2.0749 -1.7415
H 0.4731 -4.2414 -0.4120
N 1.4635 -2.4713 -0.9086
C -0.3723 1.5516 1.0365
H -0.0912 1.1263 -2.4191
H -0.1685 4.4423 4.3937
C -2.3727 2.5492 2.0503
N -2.9804 3.3457 2.9233
C 2.9794 0.3592 0.4572
H -1.7911 -0.9055 -2.8534
H -1.3723 -3.8571 -1.9964
H 2.6838 -0.4168 1.1633
SMILES: CC(=O)[C@@]1(C#Cc2cnccn2)CC[C@H]2CCN[C@H]21